**Reaction enthalpies from bond strengths (computed, isolated molecules, 298.15 K, bond dissociation enthalpies in kJ/mol, ±2 kJ/mol)**

CN1CC(Br)CC1=O + C (methane) → CC1CC(=O)N(C)C1 + Br (hydrogen bromide): ΔH -10.4 kJ/mol
  broken: C-Br in CN1CC(Br)CC1=O 284.3, C-H in C (methane) 438.0
  formed: C-C in CC1CC(=O)N(C)C1 368.0, Br-H in Br (hydrogen bromide) 364.7

CN1CC(CN)CC1=O + Cl (hydrogen chloride) → CN1CC(CN)C(Cl)C1=O + [H][H] (hydrogen): ΔH 70.1 kJ/mol
  broken: C-H in CN1CC(CN)CC1=O 399.3, Cl-H in Cl (hydrogen chloride) 431.1
  formed: C-Cl in CN1CC(CN)C(Cl)C1=O 324.9, H-H in [H][H] (hydrogen) 435.4